## Proton affinities of O=C(O)CNC(=O)NCC(F)(F)F (calculated, gas phase, 298.15 K, machine-learned potential, ±2 kJ/mol)

ion formed	atom	proton affinity (kJ/mol)
O=C(O)CNC(=[OH+])NCC(F)(F)F	O	891